Molecules relaxed and distorted, calculated positions (bohr). Atoms in the order of the SMILES, hydrogens last

**OB(O)/C=C/C=C\C=C/Cc1ccccc1**

Relaxed:
31
positions
O 5.521 0.549 -9.650
B 7.177 -0.668 -8.079
O 9.237 -1.778 -9.145
C 6.858 -0.873 -5.164
C 4.875 0.035 -3.849
C 4.623 -0.194 -1.133
C 2.680 0.660 0.289
C 0.462 1.971 -0.641
C -1.484 2.778 0.779
C -1.791 2.479 3.580
C -3.876 0.629 4.210
C -3.704 -1.878 3.408
C -5.602 -3.598 3.979
C -7.713 -2.831 5.349
C -7.907 -0.337 6.144
C -5.995 1.379 5.577
H 4.127 1.307 -8.786
H 9.264 -1.553 -10.943
H 8.331 -1.827 -4.098
H 3.357 0.994 -4.843
H 6.162 -1.155 -0.183
H 2.790 0.321 2.303
H 0.348 2.318 -2.653
H -3.049 3.688 -0.178
H -0.032 1.858 4.451
H -2.255 4.309 4.409
H -2.077 -2.476 2.320
H -5.440 -5.535 3.350
H -9.195 -4.166 5.785
H -9.539 0.275 7.207
H -6.151 3.320 6.207

0.0191 hartree higher:
31
positions
O 5.496 0.592 -9.703
B 7.173 -0.664 -8.057
O 9.264 -1.764 -9.139
C 6.850 -0.894 -5.194
C 4.897 0.094 -3.805
C 4.624 -0.229 -1.089
C 2.700 0.603 0.358
C 0.441 1.991 -0.672
C -1.521 2.777 0.810
C -1.818 2.476 3.557
C -3.909 0.620 4.212
C -3.665 -1.886 3.441
C -5.576 -3.565 3.996
C -7.686 -2.854 5.357
C -7.882 -0.358 6.091
C -5.969 1.369 5.577
H 4.231 1.334 -8.746
H 9.354 -1.486 -10.949
H 8.349 -1.776 -4.114
H 3.421 1.010 -4.868
H 6.172 -1.123 -0.236
H 2.827 0.303 2.230
H 0.357 2.390 -2.621
H -3.052 3.728 -0.208
H -0.031 1.832 4.401
H -2.212 4.298 4.401
H -1.981 -2.470 2.301
H -5.495 -5.517 3.349
H -9.216 -4.190 5.816
H -9.597 0.240 7.239
H -6.150 3.284 6.163

**CS[C@@H](Br)CCCC#N**

0.0136 hartree higher:
19
positions
C -3.623 -2.521 3.922
S -0.529 -0.869 3.461
C -1.311 1.136 0.920
Br -3.829 3.733 1.898
C 1.107 2.524 -0.027
C 3.185 0.711 -0.881
C 2.299 -1.232 -2.674
C 1.091 -0.183 -4.970
N 0.134 0.769 -6.732
H -4.138 -3.320 2.189
H -3.324 -3.806 5.409
H -4.983 -1.031 4.422
H -2.238 0.184 -0.605
H 1.743 3.781 1.435
H 0.408 3.613 -1.630
H 4.724 1.822 -1.684
H 3.954 -0.239 0.814
H 3.997 -2.429 -3.331
H 1.070 -2.573 -1.937

Relaxed:
19
positions
C -3.555 -2.421 3.896
S -0.540 -0.906 3.490
C -1.284 1.166 0.933
Br -3.790 3.746 1.886
C 1.065 2.510 -0.039
C 3.185 0.729 -0.860
C 2.354 -1.300 -2.747
C 1.138 -0.210 -4.978
N 0.160 0.715 -6.699
H -4.131 -3.372 2.166
H -3.319 -3.811 5.388
H -4.970 -1.040 4.452
H -2.242 0.122 -0.556
H 1.765 3.767 1.435
H 0.485 3.692 -1.624
H 4.685 1.865 -1.701
H 3.985 -0.234 0.774
H 3.977 -2.406 -3.366
H 1.034 -2.608 -1.857